**Calculated conformers (gas phase, atoms numbered as in the SMILES, hydrogens last, from a machine-learned potential, ±0.4 kJ/mol)**

**C/N=C(/CCC(=O)O)CC(C)=O**

conformer	shape	energy above the lowest (kJ/mol)
1	N2-C3-C4-C5 13°; C3-C4-C5-C6 -79°; C4-C5-C6-O7 -112°; C5-C6-O8-H20 -5°; N2-C3-C9-C10 -89°; hydrogen bond O8-H···N2 1.77 Å	0.00
2	N2-C3-C4-C5 12°; C3-C4-C5-C6 -79°; C4-C5-C6-O7 -111°; C5-C6-O8-H20 -5°; N2-C3-C9-C10 -89°; hydrogen bond O8-H···N2 1.78 Å	0.14
3	N2-C3-C4-C5 3°; C3-C4-C5-C6 -76°; C4-C5-C6-O7 -107°; C5-C6-O8-H20 -5°; N2-C3-C9-C10 66°; hydrogen bond O8-H···N2 1.80 Å	1.93
4	N2-C3-C4-C5 2°; C3-C4-C5-C6 67°; C4-C5-C6-O7 23°; C5-C6-O8-H20 -178°; N2-C3-C9-C10 107°	3.49
5	N2-C3-C4-C5 -3°; C3-C4-C5-C6 -61°; C4-C5-C6-O7 154°; C5-C6-O8-H20 -176°; N2-C3-C9-C10 102°	5.75

**CO[C@H](N)N(C)c1cnc2ccccc2c1**

conformer	shape	energy above the lowest (kJ/mol)
1	C1-O2-C3-N4 -173°; O2-C3-N4-H21 -64°; O2-C3-N5-C6 -149°; C3-N5-C7-C8 -50°	0.00
2	C1-O2-C3-N4 -175°; O2-C3-N4-H21 -64°; O2-C3-N5-C6 -149°; C3-N5-C7-C8 136°	2.79
3	C1-O2-C3-N4 -172°; O2-C3-N4-H21 -51°; O2-C3-N5-C6 69°; C3-N5-C7-C8 -131°	5.56
4	C1-O2-C3-N4 -171°; O2-C3-N4-H21 58°; O2-C3-N5-C6 51°; C3-N5-C7-C8 0°	5.74

**C[S@](=O)CSC(=O)Cc1ccccc1**

conformer	shape	energy above the lowest (kJ/mol)
1	C1-S2-C4-S5 -69°; S2-C4-S5-C6 -80°; C4-S5-C6-O7 -5°; S5-C6-C8-C9 -85°; C6-C8-C9-C10 -67°	0.00
2	C1-S2-C4-S5 -69°; S2-C4-S5-C6 -79°; C4-S5-C6-O7 -6°; S5-C6-C8-C9 -82°; C6-C8-C9-C10 112°	0.02
3	C1-S2-C4-S5 -73°; S2-C4-S5-C6 105°; C4-S5-C6-O7 -3°; S5-C6-C8-C9 -96°; C6-C8-C9-C10 -77°	0.21
4	C1-S2-C4-S5 -170°; S2-C4-S5-C6 84°; C4-S5-C6-O7 -1°; S5-C6-C8-C9 -98°; C6-C8-C9-C10 105°	3.02
5	C1-S2-C4-S5 -174°; S2-C4-S5-C6 86°; C4-S5-C6-O7 4°; S5-C6-C8-C9 98°; C6-C8-C9-C10 76°	3.02

**C=C[C@H](C=O)C(F)F**

conformer	shape	energy above the lowest (kJ/mol)
1	C1-C2-C3-C4 23°; C2-C3-C4-O5 -103°; C2-C3-C6-F7 -54°	0.00
2	C1-C2-C3-C4 -108°; C2-C3-C4-O5 -98°; C2-C3-C6-F7 -173°	0.07
3	C1-C2-C3-C4 -107°; C2-C3-C4-O5 -136°; C2-C3-C6-F7 51°	0.26
4	C1-C2-C3-C4 -127°; C2-C3-C4-O5 5°; C2-C3-C6-F7 57°	6.41
5	C1-C2-C3-C4 -26°; C2-C3-C4-O5 101°; C2-C3-C6-F7 62°	6.44

14
C=C[C@H](C=O)C(F)F conformer 1, 0.00 kJ/mol
C -0.3624 0.6725 -1.8305
C -0.5260 -0.3683 -1.0150
C -0.3168 -0.3175 0.4789
C -0.4667 1.1017 0.9751
O 0.4621 1.8135 1.2659
C 1.0331 -0.8879 0.8593
F 1.1550 -2.1391 0.3407
F 1.1124 -1.0102 2.2071
H -0.0746 1.6502 -1.4680
H -0.5078 0.5645 -2.8949
H -0.7995 -1.3332 -1.4195
H -1.0746 -0.9353 0.9682
H -1.5038 1.4736 1.0171
H 1.8696 -0.2847 0.5156

14
C=C[C@H](C=O)C(F)F conformer 2, 0.07 kJ/mol
C 1.3961 -1.6852 -0.1176
C 0.3762 -0.9626 0.3387
C -0.0074 0.3808 -0.2151
C 0.3745 1.4197 0.8257
O -0.4048 1.8938 1.6125
C -1.4838 0.4700 -0.5297
F -1.7347 1.6443 -1.1623
F -1.8332 -0.5256 -1.3832
H 1.9931 -1.3511 -0.9552
H 1.6524 -2.6326 0.3320
H -0.2066 -1.3156 1.1820
H 0.5515 0.5730 -1.1330
H 1.4463 1.6768 0.8547
H -2.1196 0.4143 0.3505

14
C=C[C@H](C=O)C(F)F conformer 3, 0.26 kJ/mol
C 0.3826 -0.2127 -2.1436
C -0.3391 -0.0694 -1.0346
C 0.2592 -0.0397 0.3409
C -0.0338 -1.3324 1.0865
O -0.3917 -1.3844 2.2352
C -0.1902 1.1543 1.1564
F -1.5437 1.2494 1.1341
F 0.3007 2.2933 0.6033
H 1.4618 -0.2816 -2.1099
H -0.0882 -0.2576 -3.1142
H -1.4175 0.0064 -1.0910
H 1.3490 0.0157 0.2511
H 0.1235 -2.2479 0.4913
H 0.1275 1.1066 2.1946

14
C=C[C@H](C=O)C(F)F conformer 4, 6.41 kJ/mol
C 0.6104 0.3869 -2.0667
C -0.0700 0.5903 -0.9426
C -0.0717 -0.3805 0.1951
C -1.4709 -0.7817 0.6268
O -2.4753 -0.4424 0.0596
C 0.6728 0.1397 1.4120
F 0.1401 1.3244 1.8097
F 1.9733 0.3590 1.1130
H 1.2000 -0.5082 -2.2151
H 0.5952 1.1099 -2.8682
H -0.6609 1.4862 -0.8099
H 0.4416 -1.3045 -0.0926
H -1.5189 -1.4358 1.5174
H 0.6343 -0.5433 2.2615